Computed bond dissociation enthalpy by substituent (gas phase, 298.15 K, ±0.6 kcal/mol)

| substituent | molecule | product | bond dissociation enthalpy (kcal/mol) |
| --- | --- | --- | --- |
| aminomethyl | CC(=O)NCC(=O)Nc1cccc(CN)c1 | CC(=O)N[CH]C(=O)Nc1cccc(CN)c1 + [H] | 85.5 |
| vinyl | C=Cc1cccc(NC(=O)CNC(C)=O)c1 | C=Cc1cccc(NC(=O)[CH]NC(C)=O)c1 + [H] | 85.5 |
| bromo | CC(=O)NCC(=O)Nc1cccc(Br)c1 | CC(=O)N[CH]C(=O)Nc1cccc(Br)c1 + [H] | 85.7 |
| methoxycarbonyl | COC(=O)c1cccc(NC(=O)CNC(C)=O)c1 | COC(=O)c1cccc(NC(=O)[CH]NC(C)=O)c1 + [H] | 85.9 |
| formyl | CC(=O)NCC(=O)Nc1cccc(C=O)c1 | CC(=O)N[CH]C(=O)Nc1cccc(C=O)c1 + [H] | 87.9 |